Geometry, calculated (isolated molecules, Å, at the energy minimum):

C/N=C(\CCO)OC(F)(F)F, C5H8F3NO2:

Rotational constants (GHz): 1.686, 0.722, 0.613

19
C/N=C(\CCO)OC(F)(F)F
C 0.3976 -1.7730 -1.4381
N 0.9734 -1.0242 -0.3300
C 0.2131 -0.3429 0.3931
C -1.2725 -0.1496 0.3611
C -1.6500 1.2163 -0.1817
O -1.2232 1.2590 -1.5352
O 0.7267 0.4187 1.4424
C 2.0682 0.4651 1.6505
F 2.7342 0.9525 0.6149
F 2.5800 -0.7140 1.9680
F 2.2559 1.2833 2.6796
H -0.2595 -2.5667 -1.0788
H -0.1665 -1.1221 -2.1052
H 1.2060 -2.2332 -1.9969
H -1.7248 -0.9192 -0.2597
H -1.6570 -0.2497 1.3759
H -2.7325 1.3446 -0.1112
H -1.1666 1.9973 0.4081
H -1.3025 2.1578 -1.8568

C/N=C(/CCO)c1ccc(C#N)cc1, C11H12N2O:

Rotational constants (GHz): 1.851, 0.312, 0.290

26
C/N=C(/CCO)c1ccc(C#N)cc1
C -0.2116 0.3308 -2.5870
N 0.5663 -0.6458 -1.8450
C 0.5528 -0.6672 -0.5703
C 1.4039 -1.6740 0.1619
C 2.1235 -2.6500 -0.7521
O 3.0405 -2.0035 -1.6091
C -0.2539 0.2418 0.2995
C -1.6483 0.1995 0.2672
C -2.3991 1.0222 1.0928
C -1.7523 1.9047 1.9595
C -2.5239 2.7643 2.8101
N -3.1480 3.4597 3.4943
C -0.3584 1.9541 2.0011
C 0.3828 1.1186 1.1786
H -0.6269 1.1351 -1.9789
H -1.0254 -0.1836 -3.0976
H 0.4290 0.7589 -3.3554
H 2.1356 -1.1315 0.7676
H 0.7667 -2.2167 0.8664
H 2.6975 -3.3519 -0.1501
H 1.3883 -3.2188 -1.3282
H 2.4899 -1.4493 -2.1741
H -2.1460 -0.4834 -0.4077
H -3.4784 0.9892 1.0694
H 0.1327 2.6406 2.6747
H 1.4628 1.1561 1.2126

C/N=C(\CCO)c1ccc(C(F)(F)F)cc1, C11H12F3NO:

Rotational constants (GHz): 1.255, 0.225, 0.209

28
C/N=C(\CCO)c1ccc(C(F)(F)F)cc1
C 1.8390 3.1159 -0.6194
N 1.0135 1.9447 -0.8784
C 0.5304 1.2775 0.0985
C 0.7917 1.5711 1.5559
C 1.8462 0.6236 2.1300
O 3.0888 0.7335 1.4584
C -0.3074 0.0889 -0.2450
C -0.4219 -0.3083 -1.5824
C -1.1955 -1.4007 -1.9345
C -1.8672 -2.1213 -0.9496
C -2.7443 -3.2753 -1.3329
F -4.0019 -2.8782 -1.5780
F -2.3098 -3.8886 -2.4384
F -2.8118 -4.1959 -0.3651
C -1.7647 -1.7446 0.3812
C -0.9864 -0.6457 0.7287
H 1.2456 3.9153 -0.1706
H 2.6757 2.8954 0.0437
H 2.2268 3.4784 -1.5667
H 1.1396 2.5943 1.6721
H -0.1273 1.4746 2.1349
H 1.4863 -0.4080 2.1066
H 2.0440 0.8874 3.1666
H 2.9831 0.3844 0.5701
H 0.1056 0.2610 -2.3324
H -1.2738 -1.7008 -2.9692
H -2.2825 -2.3060 1.1450
H -0.9218 -0.3728 1.7710

C/N=C(/CCO)c1ccc(N)cc1, C10H14N2O:

Rotational constants (GHz): 1.870, 0.394, 0.357

27
C/N=C(/CCO)c1ccc(N)cc1
C 1.9762 1.8028 0.4476
N 0.6303 1.8443 0.9911
C -0.2377 0.9655 0.6635
C -1.6374 1.0940 1.2135
C -1.9024 2.3999 1.9415
O -1.0925 2.5520 3.0881
C 0.0165 -0.2247 -0.1961
C -0.7418 -0.4618 -1.3430
C -0.5132 -1.5758 -2.1370
C 0.4701 -2.5041 -1.7884
N 0.7403 -3.5960 -2.6095
C 1.2211 -2.2818 -0.6317
C 0.9981 -1.1561 0.1455
H 2.0889 1.1455 -0.4153
H 2.6691 1.4826 1.2265
H 2.2551 2.8164 0.1664
H -1.8153 0.2492 1.8847
H -2.3473 0.9807 0.3892
H -2.9365 2.4233 2.2814
H -1.7540 3.2355 1.2502
H -0.1927 2.5564 2.7370
H -1.5117 0.2407 -1.6336
H -1.0982 -1.7297 -3.0344
H 1.1692 -4.3763 -2.1417
H -0.0292 -3.8876 -3.1879
H 1.9857 -2.9927 -0.3462
H 1.5892 -1.0021 1.0385

C/N=C(\CCOC)C(C)=O, C7H13NO2:

Rotational constants (GHz): 1.664, 0.919, 0.730

23
C/N=C(\CCOC)C(C)=O
C -1.8032 -1.0061 1.3724
N -1.7705 -0.1454 0.1987
C -0.8046 0.6749 0.0631
C 0.3554 0.8966 0.9958
C 1.6136 0.2015 0.5085
O 1.3813 -1.1916 0.4986
C 2.4895 -1.8943 -0.0146
C -0.8198 1.5205 -1.1867
C -1.9354 1.3113 -2.1685
O 0.0648 2.3346 -1.3671
H -0.8763 -1.5702 1.4716
H -2.6370 -1.6949 1.2772
H -1.9498 -0.4155 2.2792
H 0.5613 1.9653 1.0410
H 0.1126 0.5428 1.9956
H 1.8732 0.5497 -0.4965
H 2.4511 0.4366 1.1752
H 2.2401 -2.9510 -0.0006
H 3.3812 -1.7256 0.5967
H 2.7066 -1.5876 -1.0419
H -2.8952 1.4771 -1.6840
H -1.8015 1.9927 -3.0025
H -1.9374 0.2784 -2.5113

C/N=C(/CCOC)C(C)C, C8H17NO:

Rotational constants (GHz): 1.651, 0.852, 0.727

27
C/N=C(/CCOC)C(C)C
C -1.9138 -2.1280 -0.1242
N -0.6226 -1.6675 0.3671
C 0.0236 -0.7822 -0.2814
C 1.3589 -0.3649 0.3073
C 1.2166 0.1183 1.7332
O 0.4693 1.3183 1.7174
C 0.2017 1.7744 3.0214
C -0.4063 -0.1293 -1.5780
C 0.5843 -0.4567 -2.6960
C -0.5677 1.3812 -1.4112
H -2.2661 -2.9244 0.5253
H -2.6559 -1.3273 -0.1100
H -1.8567 -2.5209 -1.1415
H 2.0265 -1.2278 0.2970
H 1.8249 0.4192 -0.2881
H 0.6980 -0.6420 2.3247
H 2.2019 0.3007 2.1787
H -0.3794 1.0381 3.5847
H -0.3710 2.6935 2.9348
H 1.1280 1.9794 3.5676
H -1.3750 -0.5394 -1.8605
H 1.5715 -0.0472 -2.4820
H 0.6870 -1.5332 -2.8318
H 0.2435 -0.0251 -3.6370
H -0.9233 1.8184 -2.3446
H 0.3780 1.8559 -1.1534
H -1.2758 1.6186 -0.6195